## Bond lengths and angles, calculated (gas phase, atoms numbered as in the SMILES, hydrogens last)

### c1csc(CSSCc2cccs2)c1

bond	length (Å)
C1:C2	1.366
C2:S3	1.713
S3:C4	1.721
C4-C5	1.483
C5-S6	1.837
S6-S7	2.026
S7-C8	1.836
C8-C9	1.488
C9:C10	1.369
C10:C11	1.420
C11:C12	1.366
C12:S13	1.711
C4:C14	1.369
C14:C1	1.422
S13:C9	1.721
C1-H15	1.079
C2-H16	1.077
C5-H17	1.091
C5-H18	1.088
C8-H19	1.087
C8-H20	1.087
C10-H21	1.080
C11-H22	1.079
C12-H23	1.077
C14-H24	1.080

angle	value (degrees)
C2-C1-C14	112.3
C1-C2-S3	111.7
C2-S3-C4	92.2
S3-C4-C5	121.9
S3-C4-C14	110.9
C5-C4-C14	126.9
C4-C5-S6	113.5
C5-S6-S7	102.6
S6-S7-C8	103.1
S7-C8-C9	107.8
C8-C9-C10	127.7
C8-C9-S13	121.5
C10-C9-S13	110.8
C9-C10-C11	113.0

### C=CCC[N+](=O)[O-]

bond	length (Å)
C1=C2	1.331
C2-C3	1.497
C3-C4	1.521
C4-N5	1.496
N5=O6	1.221
N5-O7	1.220
C1-H8	1.080
C1-H9	1.082
C2-H10	1.085
C3-H11	1.092
C3-H12	1.089
C4-H13	1.085
C4-H14	1.087

angle	value (degrees)
C1-C2-C3	123.6
C2-C3-C4	112.0
C3-C4-N5	109.8
C4-N5-O6	116.8
C4-N5-O7	117.8
O6-N5-O7	125.4